Isomers, calculated (isolated molecules, 298.15 K):

C10H16S (±2 kJ/mol)

isomer                                 enthalpy above the lowest of these (kJ/mol)
CS/C(=C\C1CCC1)C1CC1                   243
C#C[C@@H]1CCCC[C@@H](SC)C1             197
C1CC[C@@H]2C[C@@H]3S[C@@H]3[C@@H]2CC1  56
C1CC[C@@]23CC[C@@H]2SC[C@H]3C1         49
CCc1cscc1C(C)(C)C                      25
CCc1ccc(C(C)(C)C)s1                    10
C1C[C@@H]2C[C@@H]3SCC[C@@H]3[C@@H]2C1  5
C1C[C@@H]2C[C@@H]3CCS[C@@H]3[C@@H]2C1  0

C14H12FN (±1.1 kJ/mol)

isomer                              enthalpy above the lowest of these (kJ/mol)
Fc1ccc([C@@H]2C[C@@H]2c2ccncc2)cc1  1
Fc1ccc([C@@H]2C[C@H]2c2ccncc2)cc1   0

C16H23N3O (±1.3 kJ/mol)

isomer                                              enthalpy above the lowest of these (kJ/mol)
CC(C)(C)C#C[C@@H]1[C@@H](C#N)CN1/C=N\[C@@H]1CCCOC1  26
CC(C)(C)C#C[C@@H]1[C@@H](C#N)CN1/C=N/[C@H]1CCCOC1   3
CC(C)(C)C#C[C@@H]1[C@@H](C#N)CN1/C=N/[C@@H]1CCCOC1  3
CC(C)(C)C#C[C@@H]1[C@H](C#N)CN1/C=N/[C@@H]1CCCOC1   0

C17H26FNO4S (±1.4 kJ/mol)

isomer                                                                     enthalpy above the lowest of these (kJ/mol)
CC(=O)[C@@H]1CCC[C@@H](F)[C@@H]1N(C=O)S(=O)(=O)[C@@H]1CCC[C@H]2CC[C@@H]21  34
CC(=O)[C@@H]1CCC[C@@H](F)[C@@H]1N(C=O)S(=O)(=O)[C@H]1CCC[C@H]2CC[C@@H]21   32
CC(=O)[C@@H]1CCC[C@@H](F)[C@@H]1N(C=O)S(=O)(=O)[C@@H]1CCC[C@@H]2CC[C@H]21  16
CC(=O)[C@@H]1CCC[C@@H](F)[C@H]1N(C=O)S(=O)(=O)[C@@H]1CCC[C@@H]2CC[C@H]21   0

C6H9FO (±0.8 kJ/mol)

isomer          enthalpy above the lowest of these (kJ/mol)
CC(=O)C/C=C\CF  7
CC(=O)C/C=C/CF  0

C13H17FO4 (±3 kJ/mol)

isomer                                                    enthalpy above the lowest of these (kJ/mol)
C=C[C@@]1(C=O)C[C@@H](C(C)=O)OC[C@H]2OC[C@@H](F)[C@@H]21  223
CC[C@@H](C)Oc1ccc(C)c(F)c1COC(=O)O                        0

C15H14N2O3 (±1.3 kJ/mol)

isomer                                     enthalpy above the lowest of these (kJ/mol)
O=C(O[C@@H]1OCCc2cnc3ccccc3c21)[C@H]1CN1   0
O=C(O[C@@H]1OCCc2cnc3ccccc3c21)[C@@H]1CN1  0

C10H17FOS (±1 kJ/mol)

isomer                                  enthalpy above the lowest of these (kJ/mol)
OC[C@@H]1CS[C@@H]2CC[C@H](F)C[C@@H]2C1  29
OC[C@@H]1CS[C@@H]2CC[C@@H](F)C[C@H]2C1  21
OC[C@@H]1CS[C@@H]2CC[C@H](F)C[C@H]2C1   2
OC[C@@H]1CS[C@H]2CC[C@@H](F)C[C@@H]2C1  0